**Computed conformers (gas phase, atoms numbered as in the SMILES, hydrogens last, machine-learned potential, ±0.4 kJ/mol)**

OB(O)[C@@]12CC[C@@]13CCC[C@@H]3CC[C@@H]2C(F)(F)F

conformer  shape                                                                         energy above the lowest (kJ/mol)
1          H19-O1-B2-O3 2°; O1-B2-O3-H20 -177°; O1-B2-C4-C5 -176°; C13-C14-C15-F16 -53°  0.00
2          H19-O1-B2-O3 3°; O1-B2-O3-H20 -2°; O1-B2-C4-C5 179°; C13-C14-C15-F16 -172°    9.95

OB(O)[C@@]12CC[C@@]13CCC[C@H]3CC[C@H]2C(F)(F)F

conformer  shape                                                                        energy above the lowest (kJ/mol)
1          H19-O1-B2-O3 -178°; O1-B2-O3-H20 3°; O1-B2-C4-C5 15°; C13-C14-C15-F16 65°    0.00
2          H19-O1-B2-O3 4°; O1-B2-O3-H20 -176°; O1-B2-C4-C5 -152°; C13-C14-C15-F16 57°  9.16
3          H19-O1-B2-O3 4°; O1-B2-O3-H20 -3°; O1-B2-C4-C5 -161°; C13-C14-C15-F16 -59°   10.73
4          H19-O1-B2-O3 -6°; O1-B2-O3-H20 4°; O1-B2-C4-C5 51°; C13-C14-C15-F16 -168°    18.66

OB(O)[C@@]12CC[C@]13CCC[C@@H]3CC[C@@H]2C(F)(F)F

conformer  shape                                                                     energy above the lowest (kJ/mol)
1          H19-O1-B2-O3 2°; O1-B2-O3-H20 -1°; O1-B2-C4-C5 96°; C13-C14-C15-F16 173°  0.00
2          H19-O1-B2-O3 2°; O1-B2-O3-H20 -1°; O1-B2-C4-C5 89°; C13-C14-C15-F16 57°   6.45

OB(O)[C@@]12CCC[C@]13[C@@H](CCCC[C@@H]3OC(F)(F)F)CC2

conformer  shape                                                                                                                              energy above the lowest (kJ/mol)
1          H22-O1-B2-O3 -4°; O1-B2-O3-H23 -180°; O1-B2-C4-C5 170°; C13-C14-O15-C16 87°; C14-O15-C16-F17 -59°                                  0.00
2          H22-O1-B2-O3 0°; O1-B2-O3-H23 172°; O1-B2-C4-C5 108°; C13-C14-O15-C16 93°; C14-O15-C16-F17 -55°; hydrogen bond O3-H···O15 1.91 Å   2.07
3          H22-O1-B2-O3 174°; O1-B2-O3-H23 0°; O1-B2-C4-C5 -52°; C13-C14-O15-C16 93°; C14-O15-C16-F17 -176°; hydrogen bond O1-H···O15 1.96 Å  6.77
4          H22-O1-B2-O3 -177°; O1-B2-O3-H23 -2°; O1-B2-C4-C5 -61°; C13-C14-O15-C16 84°; C14-O15-C16-F17 178°                                  16.86
5          H22-O1-B2-O3 -2°; O1-B2-O3-H23 2°; O1-B2-C4-C5 104°; C13-C14-O15-C16 87°; C14-O15-C16-F17 63°                                      19.39

OB(O)[C@]12CCCC[C@]1(NC#Cc1ccncc1)CCCC2

conformer  shape                                                                                                                                                                                                                              energy above the lowest (kJ/mol)
1          H23-O1-B2-O3 1°; O1-B2-O3-H24 -179°; O1-B2-C4-C5 126°; C8-C9-N10-C11 -57°; B2 on C4 axial; C22 on C4 equatorial; N10 on C9 axial; C19 on C9 equatorial; B2 on C4 axial; C5 on C4 equatorial; C8 on C9 equatorial; N10 on C9 axial  0.00
2          H23-O1-B2-O3 -180°; O1-B2-O3-H24 0°; O1-B2-C4-C5 -52°; C8-C9-N10-C11 157°; B2 on C4 axial; C22 on C4 equatorial; N10 on C9 axial; C19 on C9 equatorial; B2 on C4 axial; C5 on C4 equatorial; C8 on C9 equatorial; N10 on C9 axial  15.67
3          H23-O1-B2-O3 1°; O1-B2-O3-H24 -179°; O1-B2-C4-C5 132°; C8-C9-N10-C11 -61°                                                                                                                                                          21.61
4          H23-O1-B2-O3 0°; O1-B2-O3-H24 0°; O1-B2-C4-C5 125°; C8-C9-N10-C11 -176°; B2 on C4 axial; C22 on C4 equatorial; N10 on C9 axial; C19 on C9 equatorial; B2 on C4 axial; C5 on C4 equatorial; C8 on C9 equatorial; N10 on C9 axial    27.48
5          H23-O1-B2-O3 0°; O1-B2-O3-H24 0°; O1-B2-C4-C5 -66°; C8-C9-N10-C11 82°; B2 on C4 axial; C22 on C4 equatorial; N10 on C9 axial; C19 on C9 equatorial; B2 on C4 axial; C5 on C4 equatorial; C8 on C9 equatorial; N10 on C9 axial      28.01

OB(O)[C@@]12CCCC[C@@]1(S)CCN2

conformer  shape                                                                                                                                                                                   energy above the lowest (kJ/mol)
1          H14-O1-B2-O3 0°; O1-B2-O3-H15 -177°; O1-B2-C4-C5 -78°; C8-C9-S10-H24 79°; B2 on C4 axial; N13 on C4 equatorial; S10 on C9 axial; C11 on C9 equatorial; hydrogen bond O3-H···N13 1.99 Å  0.00
2          H14-O1-B2-O3 -4°; O1-B2-O3-H15 3°; O1-B2-C4-C5 27°; C8-C9-S10-H24 -58°; B2 on C4 axial; N13 on C4 equatorial; S10 on C9 axial; C11 on C9 equatorial                                     33.51
3          H14-O1-B2-O3 2°; O1-B2-O3-H15 -4°; O1-B2-C4-C5 -156°; C8-C9-S10-H24 143°; B2 on C4 axial; N13 on C4 equatorial; S10 on C9 axial; C11 on C9 equatorial                                   34.77
4          H14-O1-B2-O3 0°; O1-B2-O3-H15 0°; O1-B2-C4-C5 64°; C8-C9-S10-H24 41°; B2 on C4 axial; N13 on C4 equatorial; S10 on C9 axial; C11 on C9 equatorial                                       40.78
5          H14-O1-B2-O3 0°; O1-B2-O3-H15 -1°; O1-B2-C4-C5 -138°; C8-C9-S10-H24 -58°; B2 on C4 axial; N13 on C4 equatorial; S10 on C9 axial; C11 on C9 equatorial                                   46.66